## Reaction thermochemistry (calculated, isolated molecules, 298.15 K, from a machine-learned potential, ±3 kJ/mol)

{"reaction": "ClN1CCC(c2ccccc2)C1 + O[N+](=O)[O-] → O=[N+]([O-])c1cccc(C2CCN(Cl)C2)c1 + O", "type": "nitration of the aromatic ring with nitric acid", "reaction_enthalpy_kj_per_mol": -130.2}
{"reaction": "ClN1CCC(c2ccccc2)C1 + ClCl → ClC1CN(Cl)CC1c1ccccc1 + Cl", "type": "chlorination of a saturated carbon", "reaction_enthalpy_kj_per_mol": -124.1}
{"reaction": "ClN1CCC(c2ccccc2)C1 + O[N+](=O)[O-] → O=[N+]([O-])c1ccc(C2CCN(Cl)C2)cc1 + O", "type": "nitration of the aromatic ring with nitric acid", "reaction_enthalpy_kj_per_mol": -130.3}
{"reaction": "ClN1CCC(c2ccccc2)C1 + ClCl → Clc1cccc(C2CCN(Cl)C2)c1 + Cl", "type": "chlorination of the aromatic ring", "reaction_enthalpy_kj_per_mol": -124.9}